Distorted molecules, calculated positions (Å) and forces (kcal/mol/Å, ±0.2). Atoms in the order of the SMILES, hydrogens last

# CC(C)[C@H](Cl)CCc1ccc(F)cc1

Energy above the relaxed shape: 175.7 kcal/mol

C1: at (-0.271, -3.401, 0.132); force (97.1, -245.4, -6.1)
C2: at (-0.853, -2.214, -0.014); force (-165.7, 56.6, 129.0)
C3: at (-2.138, -2.197, -0.644); force (-155.6, -38.1, -154.5)
C4: at (-0.063, -1.233, -0.395); force (128.1, 281.2, -85.7)
Cl5: at (0.614, -1.357, -2.159); force (-7.7, -13.3, 8.2)
C6: at (1.233, -0.817, 0.426); force (-79.1, -67.0, 50.5)
C7: at (1.933, 0.456, 0.097); force (16.1, -50.7, -136.6)
C8: at (1.226, 1.704, 0.110); force (-75.1, 11.3, 76.9)
C9: at (0.594, 2.333, -0.953); force (168.1, -197.4, -118.5)
C10: at (-0.034, 3.411, -0.971); force (-171.1, 203.0, 11.5)
C11: at (-0.550, 3.866, 0.242); force (59.2, -2.5, 88.8)
F12: at (-1.215, 5.081, 0.381); force (18.1, -43.8, -9.5)
C13: at (0.027, 3.251, 1.507); force (-61.0, 70.9, 5.2)
C14: at (0.808, 2.086, 1.466); force (-50.3, 103.3, -167.9)
H15: at (0.200, -3.863, -0.854); force (-24.2, 27.6, 36.2)
H16: at (0.523, -3.604, 0.856); force (9.2, 29.4, -0.2)
H17: at (-0.882, -4.249, 0.503); force (-14.3, 15.3, -13.5)
H18: at (-1.238, -1.782, 1.102); force (28.8, -23.3, -46.3)
H19: at (-2.144, -2.524, -1.954); force (16.1, 11.6, 83.2)
H20: at (-2.947, -2.985, -0.305); force (44.3, 32.7, -3.0)
H21: at (-2.794, -1.250, -0.897); force (44.6, -27.2, 34.1)
H22: at (-0.609, -0.131, -0.591); force (19.1, -69.9, 18.9)
H23: at (1.789, -1.787, 0.341); force (13.2, 30.9, 8.2)
H24: at (0.815, -0.767, 1.553); force (22.4, -2.6, -49.8)
H25: at (2.430, 0.287, -0.973); force (-22.0, 9.7, 46.3)
H26: at (2.711, 0.481, 0.723); force (71.4, 8.4, 56.5)
H27: at (0.950, 1.917, -2.116); force (-22.6, 20.7, 79.9)
H28: at (-0.481, 4.010, -1.806); force (22.8, -25.0, 4.8)
H29: at (-0.268, 3.917, 2.492); force (18.6, -50.9, -55.1)
H30: at (1.203, 1.679, 2.245); force (51.5, -55.7, 108.5)

# O=C1N[C@H](CCl)[C@H]1C1CC1

Energy above the relaxed shape: 4.1 kcal/mol

O1: at (-0.789, 1.988, 1.413); force (-2.5, 39.5, 28.2)
C2: at (-0.868, 1.055, 0.700); force (17.8, -50.2, -30.3)
N3: at (-1.641, 0.728, -0.377); force (-12.0, 10.9, -2.9)
C4: at (-1.003, -0.544, -0.667); force (13.4, 7.5, -5.1)
C5: at (-1.902, -1.734, -0.577); force (-17.4, 6.8, 24.1)
Cl6: at (-3.156, -1.686, -1.843); force (1.5, -0.8, -2.0)
C7: at (-0.043, -0.286, 0.538); force (-36.6, 15.2, 9.5)
C8: at (1.404, -0.160, 0.305); force (-2.0, -13.7, -14.6)
C9: at (2.250, 0.803, 1.029); force (-15.0, 18.2, -5.9)
C10: at (1.948, 0.992, -0.456); force (2.3, 18.7, 7.5)
H11: at (-2.371, 1.247, -0.858); force (6.1, -6.3, 4.2)
H12: at (-0.451, -0.552, -1.607); force (-2.5, 1.2, -3.4)
H13: at (-2.450, -1.769, 0.393); force (11.3, 1.9, -15.6)
H14: at (-1.322, -2.623, -0.692); force (4.7, -16.2, -4.2)
H15: at (-0.267, -0.961, 1.350); force (-0.1, -6.1, 9.5)
H16: at (1.850, -1.094, 0.081); force (11.4, -18.1, -4.6)
H17: at (3.232, 0.552, 1.329); force (16.5, -9.2, 2.6)
H18: at (1.722, 1.443, 1.708); force (-1.6, 8.1, 2.9)
H19: at (2.749, 0.830, -1.155); force (1.1, -1.8, -1.1)
H20: at (1.274, 1.810, -0.706); force (3.7, -5.8, 1.2)